## Bond dissociation enthalpy by substituent (computed, gas phase, 298.15 K, ±2 kJ/mol)

| substituent | molecule | product | bond dissociation enthalpy (kJ/mol) |
| --- | --- | --- | --- |
| carboxy | COCC(N)C(=O)O | COC[CH]C(=O)O + [NH2] | 346 |
| 2-hydroxyethyl | COCC(N)CCO | COC[CH]CCO + [NH2] | 363 |
| methyl | COCC(C)N | C[CH]COC + [NH2] | 368 |
| 2-oxopropyl | COCC(N)CC(C)=O | COC[CH]CC(C)=O + [NH2] | 371 |
| aminomethyl | COCC(N)CN | COC[CH]CN + [NH2] | 373 |